**Enthalpies of homolysis (computed, isolated molecules, 298.15 K, ±0.5 kcal/mol)**

O=[N+]([O-])c1nc(-c2ccccc2)co1

{"bond": "C-N", "radicals_formed": "O=[N+][O-] + [c]1nc(-c2ccccc2)co1", "enthalpy_of_homolysis_kcal_per_mol": 68.7}
{"bond": "C-H", "radicals_formed": "O=[N+]([O-])c1nc(-c2[c]cccc2)co1 + [H]", "enthalpy_of_homolysis_kcal_per_mol": 112.4}
{"bond": "C-H", "radicals_formed": "O=[N+]([O-])c1nc(-c2c[c]ccc2)co1 + [H]", "enthalpy_of_homolysis_kcal_per_mol": 113.1}
{"bond": "C-H", "radicals_formed": "O=[N+]([O-])c1nc(-c2cc[c]cc2)co1 + [H]", "enthalpy_of_homolysis_kcal_per_mol": 113.2}
{"bond": "C-H", "radicals_formed": "O=[N+]([O-])c1nc(-c2ccccc2)[c]o1 + [H]", "enthalpy_of_homolysis_kcal_per_mol": 121.7}
{"bond": "C-C", "radicals_formed": "O=[N+]([O-])c1n[c]co1 + [c]1ccccc1", "enthalpy_of_homolysis_kcal_per_mol": 127.2}

O=[N+]([O-])c1nc(Br)co1

{"bond": "C-N", "radicals_formed": "O=[N+][O-] + Brc1co[c]n1", "enthalpy_of_homolysis_kcal_per_mol": 67.7}
{"bond": "C-Br", "radicals_formed": "O=[N+]([O-])c1n[c]co1 + [Br]", "enthalpy_of_homolysis_kcal_per_mol": 84.9}
{"bond": "C-H", "radicals_formed": "O=[N+]([O-])c1nc(Br)[c]o1 + [H]", "enthalpy_of_homolysis_kcal_per_mol": 123.8}

O=[N+]([O-])c1nc(CO)co1

{"bond": "C-N", "radicals_formed": "O=[N+][O-] + OCc1co[c]n1", "enthalpy_of_homolysis_kcal_per_mol": 68.2}
{"bond": "C-O", "radicals_formed": "[CH2]c1coc([N+](=O)[O-])n1 + [OH]", "enthalpy_of_homolysis_kcal_per_mol": 82.9}
{"bond": "C-H", "radicals_formed": "O=[N+]([O-])c1nc([CH]O)co1 + [H]", "enthalpy_of_homolysis_kcal_per_mol": 83.4}
{"bond": "O-H", "radicals_formed": "[O]Cc1coc([N+](=O)[O-])n1 + [H]", "enthalpy_of_homolysis_kcal_per_mol": 105.9}
{"bond": "C-C", "radicals_formed": "O=[N+]([O-])c1n[c]co1 + [CH2]O", "enthalpy_of_homolysis_kcal_per_mol": 108.1}
{"bond": "C-H", "radicals_formed": "O=[N+]([O-])c1nc(CO)[c]o1 + [H]", "enthalpy_of_homolysis_kcal_per_mol": 122.5}

O=[N+]([O-])c1nc(Cc2ccccc2)co1

{"bond": "C-N", "radicals_formed": "O=[N+][O-] + [c]1nc(Cc2ccccc2)co1", "enthalpy_of_homolysis_kcal_per_mol": 68.7}
{"bond": "C-H", "radicals_formed": "O=[N+]([O-])c1nc([CH]c2ccccc2)co1 + [H]", "enthalpy_of_homolysis_kcal_per_mol": 83.7}
{"bond": "C-C", "radicals_formed": "[CH2]c1coc([N+](=O)[O-])n1 + [c]1ccccc1", "enthalpy_of_homolysis_kcal_per_mol": 93.4}
{"bond": "C-C", "radicals_formed": "O=[N+]([O-])c1n[c]co1 + [CH2]c1ccccc1", "enthalpy_of_homolysis_kcal_per_mol": 101.0}
{"bond": "C-H", "radicals_formed": "O=[N+]([O-])c1nc(Cc2c[c]ccc2)co1 + [H]", "enthalpy_of_homolysis_kcal_per_mol": 112.9}
{"bond": "C-H", "radicals_formed": "O=[N+]([O-])c1nc(Cc2[c]cccc2)co1 + [H]", "enthalpy_of_homolysis_kcal_per_mol": 112.9}
{"bond": "C-H", "radicals_formed": "O=[N+]([O-])c1nc(Cc2cc[c]cc2)co1 + [H]", "enthalpy_of_homolysis_kcal_per_mol": 113.1}
{"bond": "C-H", "radicals_formed": "O=[N+]([O-])c1nc(Cc2ccccc2)[c]o1 + [H]", "enthalpy_of_homolysis_kcal_per_mol": 122.6}